Tautomers, calculated (isolated molecules, 298.15 K, machine-learned potential, ±2 kJ/mol)

{"tautomer_a": "CCN(C)C(O)=CC(C)(C)C", "tautomer_b": "CCN(C)C(=O)CC(C)(C)C", "delta_h_a_to_b_kj_per_mol": -103, "delta_g_a_to_b_kj_per_mol": -104, "b_at_equilibrium": ">99"}
{"tautomer_a": "N#Cc1ncccc1C(=N)O", "tautomer_b": "N#Cc1ncccc1C(N)=O", "delta_h_a_to_b_kj_per_mol": -54, "delta_g_a_to_b_kj_per_mol": -55, "b_at_equilibrium": ">99"}